**Computed conformers (isolated molecules, atoms numbered as in the SMILES, hydrogens last, ±0.4 kJ/mol)**

**CC(O)(C#N)C#N**

conformer	shape	energy above the lowest (kJ/mol)
1	C1-C2-O3-H11 -179°	0.00
2	C1-C2-O3-H11 -61°	7.70

**C[C@@](O)(C#N)[C@H]1CO1**

conformer	shape	energy above the lowest (kJ/mol)
1	C1-C2-O3-H12 -166°; C1-C2-C6-C7 86°; hydrogen bond O3-H···O8 2.21 Å	0.00
2	C1-C2-O3-H12 177°; C1-C2-C6-C7 -144°	7.82
3	C1-C2-O3-H12 55°; C1-C2-C6-C7 -138°	9.75
4	C1-C2-O3-H12 -71°; C1-C2-C6-C7 -14°	11.97
5	C1-C2-O3-H12 53°; C1-C2-C6-C7 -45°	13.56

**C[C@@](O)(C#N)C=O**

conformer	shape	energy above the lowest (kJ/mol)
1	C1-C2-O3-H11 -129°; C1-C2-C6-O7 122°; hydrogen bond O3-H···O7 2.04 Å	0.00
2	C1-C2-O3-H11 63°; C1-C2-C6-O7 -23°	12.61
3	C1-C2-O3-H11 -44°; C1-C2-C6-O7 2°	16.72